# Conformers (computed, isolated molecules, atoms numbered as in the SMILES, hydrogens last, ±0.4 kJ/mol)

## CC(C)(C)C[Si](C)(C)N1C[C@H](C(N)=O)CCc2ccccc21

conformer	shape	ΔE (kJ/mol)
1	C1-C2-C5-Si6 47°; C2-C5-Si6-C7 43°; C5-Si6-N9-C10 -51°; C10-C11-C12-N13 110°; C11-C12-N13-H43 177°	0.00
2	C1-C2-C5-Si6 45°; C2-C5-Si6-C7 179°; C5-Si6-N9-C10 -151°; C10-C11-C12-N13 86°; C11-C12-N13-H43 179°	6.39
3	C1-C2-C5-Si6 171°; C2-C5-Si6-C7 -82°; C5-Si6-N9-C10 82°; C10-C11-C12-N13 140°; C11-C12-N13-H43 4°	8.06
4	C1-C2-C5-Si6 -53°; C2-C5-Si6-C7 -31°; C5-Si6-N9-C10 -144°; C10-C11-C12-N13 79°; C11-C12-N13-H43 176°	8.64
5	C1-C2-C5-Si6 174°; C2-C5-Si6-C7 166°; C5-Si6-N9-C10 -43°; C10-C11-C12-N13 -138°; C11-C12-N13-H43 32°	12.73

## C#CCc1cccc(C2CCC2)c1

conformer	shape	ΔE (kJ/mol)
1	C2-C3-C4-C5 -91°; C7-C8-C9-C10 126°	0.00
2	C2-C3-C4-C5 91°; C7-C8-C9-C10 -53°	0.20
3	C2-C3-C4-C5 68°; C7-C8-C9-C10 -141°	0.35
4	C2-C3-C4-C5 -70°; C7-C8-C9-C10 51°	0.82
5	C2-C3-C4-C5 92°; C7-C8-C9-C10 -111°	6.42